# Computed enthalpies of isomers (isolated molecules, 298.15 K)

## C15H14O2 (±0.7 kcal/mol)

| isomer | enthalpy above the lowest of these (kcal/mol) |
| --- | --- |
| COc1c(C=O)cccc1Cc1ccccc1 | 0.0 |
| COc1ccc([C@H]2C=C(c3ccco3)C2)cc1 | 40.1 |
| c1ccc(OCc2cccc([C@H]3CO3)c2)cc1 | 22.3 |

## C8H18N3O3PS (±0.3 kcal/mol)

| isomer | enthalpy above the lowest of these (kcal/mol) |
| --- | --- |
| CP(C)[C@H](NN)OC(=O)[C@@H]1CO[C@H](N)SC1 | 0.0 |
| CP(C)[C@H](NN)OC(=O)[C@H]1CO[C@@H](N)SC1 | 0.1 |
| CP(C)[C@H](NN)OC(=O)[C@H]1CO[C@H](N)SC1 | 0.6 |

## C7H10N4S2 (±0.2 kcal/mol)

| isomer | enthalpy above the lowest of these (kcal/mol) |
| --- | --- |
| C(=N/c1nnns1)/[C@H]1CCCSC1 | 1.5 |
| C(=N\c1nnns1)/[C@H]1CCCSC1 | 0.0 |

## C14H15NO (±0.3 kcal/mol)

| isomer | enthalpy above the lowest of these (kcal/mol) |
| --- | --- |
| C=C/C=C(/C(=C)C)C(=O)c1ccc(N)cc1 | 0.0 |
| C=C/C=C(\C(=C)C)C(=O)c1ccc(N)cc1 | 1.9 |

## C11H15O4P (±0.3 kcal/mol)

| isomer | enthalpy above the lowest of these (kcal/mol) |
| --- | --- |
| COP(=O)(OC)O/C=C\Cc1ccccc1 | 0.0 |
| COP(=O)(OC)O/C=C/Cc1ccccc1 | 1.2 |

## C16H22N2O2 (±0.3 kcal/mol)

| isomer | enthalpy above the lowest of these (kcal/mol) |
| --- | --- |
| C=C[C@H]1Cc2cc(CN3CCCO3)ccc2[C@@H](CO)N1 | 2.0 |
| C=C[C@H]1Cc2cc(CN3CCCO3)ccc2[C@H](CO)N1 | 0.0 |

## C16H30O2Si (±0.3 kcal/mol)

| isomer | enthalpy above the lowest of these (kcal/mol) |
| --- | --- |
| C[Si](C)(C)[C@H]1C[C@H](C(=O)O)CCC[C@H]2CCCC[C@@H]21 | 1.1 |
| C[Si](C)(C)[C@H]1C[C@@H](C(=O)O)CCC[C@H]2CCCC[C@H]21 | 0.0 |
| C[Si](C)(C)[C@H]1C[C@@H](C(=O)O)CCC[C@H]2CCCC[C@@H]21 | 0.5 |
| C[Si](C)(C)[C@H]1C[C@H](C(=O)O)CCC[C@@H]2CCCC[C@@H]21 | 3.7 |

## C5H9ClN2 (±0.4 kcal/mol)

| isomer | enthalpy above the lowest of these (kcal/mol) |
| --- | --- |
| N#CC[C@H](N)CCCl | 0.0 |
| [N-]=[N+]=CCCCCCl | 36.4 |
| CN(C)[C@H](C#N)CCl | 16.8 |